Calculated enthalpies of homolysis (isolated molecules, 298.15 K, machine-learned potential, ±0.5 kcal/mol):

**CC(=O)OCC(C)CC1CC1**

| bond | radicals formed | enthalpy of homolysis (kcal/mol) |
| --- | --- | --- |
| C-H | CC(=O)OCC(C)CC1[CH]C1 + hydrogen atom, [H] | 108.9 |
| C-H | CC(=O)OCC(C)C[C]1CC1 + hydrogen atom, [H] | 106.1 |
| C-H | [CH2]C(COC(C)=O)CC1CC1 + hydrogen atom, [H] | 102.0 |
| C-O | acetyl radical, C[C]=O + CC(C[O])CC1CC1 | 99.8 |
| C-C | [CH2]C(C)COC(C)=O + [CH]1CC1 | 98.8 |
| C-H | CC(=O)O[CH]C(C)CC1CC1 + hydrogen atom, [H] | 98.6 |
| C-H | [CH2]C(=O)OCC(C)CC1CC1 + hydrogen atom, [H] | 98.5 |
| C-H | C[C](COC(C)=O)CC1CC1 + hydrogen atom, [H] | 97.6 |
| C-H | CC(=O)OCC(C)[CH]C1CC1 + hydrogen atom, [H] | 97.3 |
| C-C | methyl radical, [CH3] + CC(CO[C]=O)CC1CC1 | 93.8 |
| C-O | CC([O])=O + [CH2]C(C)CC1CC1 | 90.1 |
| C-C | CC(=O)OC[CH]CC1CC1 + methyl radical, [CH3] | 89.7 |
| C-C | [CH2]OC(C)=O + C[CH]CC1CC1 | 88.7 |
| C-C | C[CH]COC(C)=O + [CH2]C1CC1 | 86.1 |

**CC(=O)OCC(C)CC=O**

| bond | radicals formed | enthalpy of homolysis (kcal/mol) |
| --- | --- | --- |
| C-H | [CH2]C(CC=O)COC(C)=O + hydrogen atom, [H] | 102.1 |
| C-O | acetyl radical, C[C]=O + CC(C[O])CC=O | 99.2 |
| C-H | CC(=O)O[CH]C(C)CC=O + hydrogen atom, [H] | 98.6 |
| C-H | [CH2]C(=O)OCC(C)CC=O + hydrogen atom, [H] | 98.5 |
| C-H | C[C](CC=O)COC(C)=O + hydrogen atom, [H] | 95.7 |
| C-C | methyl radical, [CH3] + CC(CC=O)CO[C]=O | 94.1 |
| C-H | CC(=O)OCC(C)[CH]C=O + hydrogen atom, [H] | 91.7 |
| C-O | CC([O])=O + [CH2]C(C)CC=O | 89.8 |
| C-H | CC(=O)OCC(C)C[C]=O + hydrogen atom, [H] | 89.4 |
| C-C | CC(=O)OC[CH]CC=O + methyl radical, [CH3] | 89.2 |
| C-C | [CH2]OC(C)=O + C[CH]CC=O | 88.6 |
| C-C | [CH2]C(C)COC(C)=O + formyl radical, [CH]=O | 84.1 |
| C-C | C[CH]COC(C)=O + [CH2]C=O | 82.3 |

**CC(=O)OCC(C)CCN**

| bond | radicals formed | enthalpy of homolysis (kcal/mol) |
| --- | --- | --- |
| C-H | [CH2]C(CCN)COC(C)=O + hydrogen atom, [H] | 101.5 |
| N-H | CC(=O)OCC(C)CC[NH] + hydrogen atom, [H] | 99.3 |
| C-O | acetyl radical, C[C]=O + CC(C[O])CCN | 99.0 |
| C-H | [CH2]C(=O)OCC(C)CCN + hydrogen atom, [H] | 98.5 |
| C-H | CC(=O)OCC(C)[CH]CN + hydrogen atom, [H] | 97.8 |
| C-H | CC(=O)O[CH]C(C)CCN + hydrogen atom, [H] | 97.6 |
| C-H | C[C](CCN)COC(C)=O + hydrogen atom, [H] | 95.8 |
| C-C | methyl radical, [CH3] + CC(CCN)CO[C]=O | 93.1 |
| C-H | CC(=O)OCC(C)C[CH]N + hydrogen atom, [H] | 91.3 |
| C-O | CC([O])=O + [CH2]C(C)CCN | 89.5 |
| C-C | CC(=O)OC[CH]CCN + methyl radical, [CH3] | 89.0 |
| C-C | C[CH]COC(C)=O + [CH2]CN | 88.2 |
| C-C | [CH2]OC(C)=O + C[CH]CCN | 87.6 |
| C-N | [CH2]CC(C)COC(C)=O + amino radical, [NH2] | 84.7 |
| C-C | [CH2]C(C)COC(C)=O + [CH2]N | 81.6 |

**CC(=O)OCC(C)CCO**

| bond | radicals formed | enthalpy of homolysis (kcal/mol) |
| --- | --- | --- |
| O-H | CC(=O)OCC(C)CC[O] + hydrogen atom, [H] | 106.9 |
| C-H | [CH2]C(CCO)COC(C)=O + hydrogen atom, [H] | 102.3 |
| C-O | acetyl radical, C[C]=O + CC(C[O])CCO | 101.0 |
| C-H | CC(=O)O[CH]C(C)CCO + hydrogen atom, [H] | 98.7 |
| C-H | [CH2]C(=O)OCC(C)CCO + hydrogen atom, [H] | 98.5 |
| C-H | CC(=O)OCC(C)[CH]CO + hydrogen atom, [H] | 98.3 |
| C-H | C[C](CCO)COC(C)=O + hydrogen atom, [H] | 96.2 |
| C-O | [CH2]CC(C)COC(C)=O + hydroxyl radical, [OH] | 95.2 |
| C-C | methyl radical, [CH3] + CC(CCO)CO[C]=O | 94.9 |
| C-H | CC(=O)OCC(C)C[CH]O + hydrogen atom, [H] | 93.1 |
| C-O | CC([O])=O + [CH2]C(C)CCO | 90.9 |
| C-C | C[CH]COC(C)=O + [CH2]CO | 90.0 |
| C-C | [CH2]OC(C)=O + C[CH]CCO | 89.4 |
| C-C | CC(=O)OC[CH]CCO + methyl radical, [CH3] | 88.8 |
| C-C | [CH2]C(C)COC(C)=O + [CH2]O | 87.8 |

**CC(C)CC(C)CBr**

| bond | radicals formed | enthalpy of homolysis (kcal/mol) |
| --- | --- | --- |
| C-H | [CH2]C(CBr)CC(C)C + hydrogen atom, [H] | 102.4 |
| C-H | [CH2]C(C)CC(C)CBr + hydrogen atom, [H] | 101.5 |
| C-H | CC(C)[CH]C(C)CBr + hydrogen atom, [H] | 99.5 |
| C-H | CC(C)CC(C)[CH]Br + hydrogen atom, [H] | 98.9 |
| C-H | C[C](C)CC(C)CBr + hydrogen atom, [H] | 96.4 |
| C-H | C[C](CBr)CC(C)C + hydrogen atom, [H] | 92.5 |
| C-C | C[CH]CC(C)C + [CH2]Br | 88.7 |
| C-C | methyl radical, [CH3] + C[CH]CC(C)CBr | 87.9 |
| C-C | isopropyl radical, C[CH]C + [CH2]C(C)CBr | 87.7 |
| C-C | CC(C)C[CH]CBr + methyl radical, [CH3] | 85.2 |
| C-C | [CH2]C(C)C + C[CH]CBr | 84.8 |
| C-Br | [CH2]C(C)CC(C)C + bromine atom, [Br] | 72.3 |

**CC(C)CC(C)CC#N**

| bond | radicals formed | enthalpy of homolysis (kcal/mol) |
| --- | --- | --- |
| C-C | [CH2]C(C)CC(C)C + [C]#N | 122.5 |
| C-H | [CH2]C(CC#N)CC(C)C + hydrogen atom, [H] | 102.5 |
| C-H | [CH2]C(C)CC(C)CC#N + hydrogen atom, [H] | 101.5 |
| C-H | CC(C)[CH]C(C)CC#N + hydrogen atom, [H] | 99.9 |
| C-H | C[C](CC#N)CC(C)C + hydrogen atom, [H] | 97.6 |
| C-H | C[C](C)CC(C)CC#N + hydrogen atom, [H] | 96.4 |
| C-H | CC(C)CC(C)[CH]C#N + hydrogen atom, [H] | 93.3 |
| C-C | CC(C)C[CH]CC#N + methyl radical, [CH3] | 89.6 |
| C-C | [CH2]C(C)C + C[CH]CC#N | 89.5 |
| C-C | methyl radical, [CH3] + C[CH]CC(C)CC#N | 88.0 |
| C-C | isopropyl radical, C[CH]C + [CH2]C(C)CC#N | 87.9 |
| C-C | C[CH]CC(C)C + [CH2]C#N | 82.4 |